Computed enthalpies of isomers (isolated molecules, 298.15 K)

C13H10N2O3 (±3 kJ/mol)

isomer,ΔH relative to the lowest isomer listed (kJ/mol)
NC(=O)c1ccc(-c2ccc([N+](=O)[O-])cc2)cc1,0.0
CC(=O)c1cccnc1-c1ccc([N+](=O)[O-])cc1,84.9
CC(=O)c1ncccc1-c1ccc([N+](=O)[O-])cc1,85.4
O=C(Cc1ccc([N+](=O)[O-])cc1)c1ccncc1,100.4
O=[N+]([O-])c1ccc([C@@H]2O[C@H]2c2ccncc2)cc1,194.1
O=[N+]([O-])c1ccc(/C=C/C=N/c2ccco2)cc1,210.7

C7H14O6S (±3 kJ/mol)

isomer,ΔH relative to the lowest isomer listed (kJ/mol)
COC(CC(=O)O)(CS(C)(=O)=O)OC,0.0
COC(=O)C(CS(C)(=O)=O)(OC)OC,62.1

C7H14O (±0.8 kJ/mol)

isomer,ΔH relative to the lowest isomer listed (kJ/mol)
C[C@@H]1O[C@H]1C(C)(C)C,0.0
C[C@@H]1O[C@@H]1C(C)(C)C,18.2

C8H10O4 (±0.9 kJ/mol)

isomer,ΔH relative to the lowest isomer listed (kJ/mol)
O=C(/C=C/[C@@H](O)[C@@H]1CO1)[C@@H]1CO1,0.0
O=C(/C=C/[C@@H](O)[C@H]1CO1)[C@H]1CO1,3.3
O=C(/C=C/[C@@H](O)[C@H]1CO1)[C@@H]1CO1,3.7
O=C(/C=C\[C@@H](O)[C@@H]1CO1)[C@H]1CO1,4.2

C12H13FO2S (±1.1 kJ/mol)

isomer,ΔH relative to the lowest isomer listed (kJ/mol)
CS(=O)(=O)[C@@H]1C[C@@H]1/C=C/c1ccc(F)cc1,0.0
CS(=O)(=O)[C@@H]1C[C@H]1/C=C\c1ccc(F)cc1,0.8
CS(=O)(=O)[C@@H]1C[C@H]1/C=C/c1ccc(F)cc1,2.6
CS(=O)(=O)[C@@H]1C[C@@H]1/C=C\c1ccc(F)cc1,7.8

C7H14O2Si (±1.9 kJ/mol)

isomer,ΔH relative to the lowest isomer listed (kJ/mol)
C=COC(=O)C[Si](C)(C)C,0.0
CC(=O)CO[SiH2]C1CCC1,94.5
CC(=O)CC[C@@H]([SiH3])CC=O,134.9
CC(C)C(=O)CCC(=O)[SiH3],139.6
COC[C@@H]1CC[C@H]([SiH3])C1=O,154.6
O=C(CC1CCC1)OC[SiH3],177.0